Calculated addition of methanol to the carbonyl group with CO by substituent (gas phase, 298.15 K, ±3 kJ/mol)

substituent      molecule                 product                     reaction enthalpy (kJ/mol)
carboxy          COC(=O)CC(=O)CC(=O)O     COC(=O)CC(O)(CC(=O)O)OC     -55.3
aminomethyl      COC(=O)CC(=O)CCN         COC(=O)CC(O)(CCN)OC         -54.4
benzyl           COC(=O)CC(=O)CCc1ccccc1  COC(=O)CC(O)(CCc1ccccc1)OC  -52.5
trifluoromethyl  COC(=O)CC(=O)CC(F)(F)F   COC(=O)CC(O)(CC(F)(F)F)OC   -51.4
difluoromethyl   COC(=O)CC(=O)CC(F)F      COC(=O)CC(O)(CC(F)F)OC      -48.9
hydroxymethyl    COC(=O)CC(=O)CCO         COC(=O)CC(O)(CCO)OC         -48.5
dimethylamino    COC(=O)CC(=O)CN(C)C      COC(=O)CC(O)(CN(C)C)OC      -45.7
methylthio       COC(=O)CC(=O)CSC         COC(=O)CC(O)(CSC)OC         -41.0